**Bond dissociation enthalpies (computed, gas phase, 298.15 K, ±2 kJ/mol)**

**CC#CC(O)S**

| bond | radicals formed | bond dissociation enthalpy (kJ/mol) |
| --- | --- | --- |
| C-C | [CH3] (methyl radical) + [C]#CC(O)S | 531 |
| C-C | [C]#CC + O[CH]S | 481 |
| O-H | CC#CC([O])S + [H] (hydrogen atom) | 439 |
| C-H | [CH2]C#CC(O)S + [H] (hydrogen atom) | 383 |
| S-H | CC#CC(O)[S] + [H] (hydrogen atom) | 368 |
| C-H | CC#C[C](O)S + [H] (hydrogen atom) | 349 |
| C-O | CC#C[CH]S + [OH] (hydroxyl radical) | 328 |
| C-S | CC#C[CH]O + [SH] (sulfanyl radical) | 249 |

**CC(C)(C)c1csc([N+](=O)[O-])n1**

| bond | radicals formed | bond dissociation enthalpy (kJ/mol) |
| --- | --- | --- |
| C-H | CC(C)(C)c1[c]sc([N+](=O)[O-])n1 + [H] (hydrogen atom) | 493 |
| C-C | C[C](C)C (tert-butyl radical) + O=[N+]([O-])c1n[c]cs1 | 443 |
| C-H | [CH2]C(C)(C)c1csc([N+](=O)[O-])n1 + [H] (hydrogen atom) | 430 |
| C-C | [CH3] (methyl radical) + C[C](C)c1csc([N+](=O)[O-])n1 | 323 |
| C-N | CC(C)(C)c1cs[c]n1 + O=[N+][O-] | 275 |

**CCNS(=O)(=O)CC(=O)O**

| bond | radicals formed | bond dissociation enthalpy (kJ/mol) |
| --- | --- | --- |
| O-H | CCNS(=O)(=O)CC([O])=O + [H] (hydrogen atom) | 467 |
| C-O | CCNS(=O)(=O)C[C]=O + [OH] (hydroxyl radical) | 461 |
| N-H | CC[N]S(=O)(=O)CC(=O)O + [H] (hydrogen atom) | 431 |
| C-H | [CH2]CNS(=O)(=O)CC(=O)O + [H] (hydrogen atom) | 429 |
| C-H | CCNS(=O)(=O)[CH]C(=O)O + [H] (hydrogen atom) | 412 |
| C-H | C[CH]NS(=O)(=O)CC(=O)O + [H] (hydrogen atom) | 394 |
| C-C | [CH2]S(=O)(=O)NCC + O=[C]O | 388 |
| C-N | [CH2]C (ethyl radical) + [NH]S(=O)(=O)CC(=O)O | 386 |
| C-C | [CH3] (methyl radical) + [CH2]NS(=O)(=O)CC(=O)O | 359 |
| N-S | CC[NH] + O=C(O)C[S](=O)=O | 326 |
| C-S | CCN[S](=O)=O + [CH2]C(=O)O | 283 |